## Proton affinities, computed (gas phase, 298.15 K, ±2 kJ/mol)

### O=C(O)C1CCC(S)C1

| ion formed | atom | proton affinity (kJ/mol) |
| --- | --- | --- |
| OC(=[OH+])C1CCC(S)C1 | O | 864.6 |
| O=C(O)C1CCC([SH2+])C1 | S | 850.4 |

### O=C(O)C1CCC([SiH3])C1

| ion formed | atom | proton affinity (kJ/mol) |
| --- | --- | --- |
| OC(=[OH+])C1CCC([SiH3])C1 | O | 818.4 |

### carboxycyclopentane, O=C(O)C1CCCC1

| ion formed | atom | proton affinity (kJ/mol) |
| --- | --- | --- |
| OC(=[OH+])C1CCCC1 | O | 820.5 |

### O=C(O)CC1CCC(B(O)O)C1

| ion formed | atom | proton affinity (kJ/mol) |
| --- | --- | --- |
| OB(O)C1CCC(CC(O)=[OH+])C1 | O | 822.8 |
| O=C(O)CC1CCC(B(O)[OH2+])C1 | O | 769.0 |

### O=C(O)CC1CCC(c2cccs2)C1

| ion formed | atom | proton affinity (kJ/mol) |
| --- | --- | --- |
| OC(=[OH+])CC1CCC(c2cccs2)C1 | O | 835.4 |

### O=C(O)CC1CCC(c2ccncc2)C1

| ion formed | atom | proton affinity (kJ/mol) |
| --- | --- | --- |
| O=C(O)CC1CCC(c2cc[nH+]cc2)C1 | N | 974.2 |
| OC(=[OH+])CC1CCC(c2ccncc2)C1 | O | 809.7 |

### O=CC1CCC(C(=O)O)C1

| ion formed | atom | proton affinity (kJ/mol) |
| --- | --- | --- |
| O=CC1CCC(C(O)=[OH+])C1 | O | 887.8 |

### O=CC1CCC(C2CCC2)C1

| ion formed | atom | proton affinity (kJ/mol) |
| --- | --- | --- |
| [OH+]=CC1CCC(C2CCC2)C1 | O | 816.3 |

### O=CC1CCC(C=O)C1

| ion formed | atom | proton affinity (kJ/mol) |
| --- | --- | --- |
| O=CC1CCC(C=[OH+])C1 | O | 871.1 |

### O=CC1CCC(S)C1

| ion formed | atom | proton affinity (kJ/mol) |
| --- | --- | --- |
| [OH+]=CC1CCC(S)C1 | O | 848.4 |
| O=CC1CCC([SH2+])C1 | S | 845.0 |

### O=CC1CCC([N+](=O)[O-])C1

| ion formed | atom | proton affinity (kJ/mol) |
| --- | --- | --- |
| O=[N+]([O-])C1CCC(C=[OH+])C1 | O | 839.5 |